# Reaction enthalpies from bond strengths, calculated (gas phase, 298.15 K, bond dissociation enthalpies in kJ/mol, ±2 kJ/mol)

CC(C)C1CC=CC(=O)C1 + N -> CC(C)N + O=C1C=CCCC1; broken C-C in CC(C)C1CC=CC(=O)C1 357.7, N-H in N 448.6; formed C-N in CC(C)N 359.6, C-H in O=C1C=CCCC1 412.5; ΔH 806.3 - 772.1 = 34.2 kJ/mol